Computed conformers (isolated molecules, atoms numbered as in the SMILES, hydrogens last, from a machine-learned potential, ±0.4 kJ/mol)

C[Si](C)(C)c1cc2c([nH]1)[C@H](F)[C@H](Oc1nccnn1)O2:

conformer: shape | relative energy (kJ/mol)
- 1: C1-Si2-C5-C6 157°; C10-C12-O13-C14 71°; C12-O13-C14-N15 -179° | 0.00
- 2: C1-Si2-C5-C6 -67°; C10-C12-O13-C14 164°; C12-O13-C14-N15 175° | 6.69
- 3: C1-Si2-C5-C6 170°; C10-C12-O13-C14 72°; C12-O13-C14-N15 -1° | 6.87
- 4: C1-Si2-C5-C6 27°; C10-C12-O13-C14 73°; C12-O13-C14-N15 -1° | 7.11
- 5: C1-Si2-C5-C6 -121°; C10-C12-O13-C14 -67°; C12-O13-C14-N15 179° | 15.38

Nc1ccc([C@H]2COC(=O)[C@H]2[SiH3])cc1:

- 1: H15-N1-C2-C3 26°; C4-C5-C6-C7 145° | 0.00
- 2: H15-N1-C2-C3 -157°; C4-C5-C6-C7 147° | 3.83